**Computed isomers of C6H11F2N5O (gas phase, 298.15 K, machine-learned potential, ±0.6 kcal/mol)**

isomer	ΔH relative to the lowest isomer listed (kcal/mol)
CCOCN(C)c1nnnn1C(F)F	0.0
CN[C@](F)(c1cnon1)[C@H](F)NCN	9.2